Reaction enthalpies from bond strengths, computed (isolated molecules, 298.15 K, bond dissociation enthalpies in kJ/mol, machine-learned potential, ±2 kJ/mol)

CC(=O)c1cccc(NCO)c1 + Cl (hydrogen chloride) → OCCl + CC(=O)c1cccc(N)c1; broken C-N in CC(=O)c1cccc(NCO)c1 316, Cl-H in Cl (hydrogen chloride) 431; formed C-Cl in OCCl 348, N-H in CC(=O)c1cccc(N)c1 383; ΔH 747 - 731 = 16 kJ/mol